Calculated reaction enthalpies from bond strengths (isolated molecules, 298.15 K, bond dissociation enthalpies in kJ/mol, machine-learned potential, ±2 kJ/mol):

C#CC1COC(N)C1 + chloromethane, CCl -> methane, C + C#CC1COC(N)C1Cl: ΔH -19 kJ/mol
  broken: H-C in C#CC1COC(N)C1 417, C-Cl in chloromethane, CCl 350
  formed: H-C in methane, C 438, C-Cl in C#CC1COC(N)C1Cl 348